Calculated bond strengths of O=CN(CBr)Cc1ccncc1 (gas phase, 298.15 K, ±0.5 kcal/mol)

| bond | radicals formed | bond dissociation enthalpy (kcal/mol) |
| --- | --- | --- |
| C-N | [CH]=O + BrC[N]Cc1ccncc1 | 95.0 |
| C-N | O=C[N]Cc1ccncc1 + [CH2]Br | 95.4 |
| C-Br | [CH2]N(C=O)Cc1ccncc1 + [Br] | 65.2 |
| C-N | O=C[N]CBr + [CH2]c1ccncc1 | 86.9 |
| C-C | [CH2]N(C=O)CBr + [c]1ccncc1 | 97.5 |
| C-H | O=[C]N(CBr)Cc1ccncc1 + [H] | 95.1 |
| C-H | O=CN([CH]Br)Cc1ccncc1 + [H] | 96.6 |
| C-H | O=CN([CH]c1ccncc1)CBr + [H] | 87.8 |
| C-H | O=CN(CBr)Cc1[c]cncc1 + [H] | 113.6 |
| C-H | O=CN(CBr)Cc1c[c]ncc1 + [H] | 107.4 |